Computed dissociation curves (isolated molecules, molecules kept rigid in the shapes that they have in contact, zero with the same shapes far apart, from a machine-learned potential, ±0.4 kJ/mol):

OCC[C@@H](F)Cl and chlorobenzene (Clc1ccccc1), H···Cl

| distance (Å) | energy (kJ/mol) |
| --- | --- |
| 2.05 | -10.0 |
| 2.25 | -20.3 |
| 2.45 | -22.7 |
| 2.65 | -21.4 |
| 2.85 | -18.8 |
| 3.15 | -14.5 |
| 3.45 | -10.9 |
| 3.95 | -6.7 |
| 4.45 | -4.2 |
| 5.45 | -1.9 |
| 6.45 | -1.0 |
| 8.45 | -0.4 |

guanidinium (NC(N)=[NH2+]) and hydrogen sulfide (S), H···S

| distance (Å) | energy (kJ/mol) |
| --- | --- |
| 2.11 | -29.6 |
| 2.31 | -39.2 |
| 2.51 | -41.5 |
| 2.71 | -40.1 |
| 2.91 | -36.9 |
| 3.21 | -31.2 |
| 3.51 | -25.8 |
| 4.01 | -18.5 |
| 4.51 | -13.5 |
| 5.51 | -7.6 |
| 6.51 | -4.3 |
| 8.51 | -2.0 |

c1cnc[nH]1 and methyl formate (COC=O), H···O

| distance (Å) | energy (kJ/mol) |
| --- | --- |
| 1.56 | -10.5 |
| 1.76 | -25.9 |
| 1.96 | -29.3 |
| 2.16 | -27.6 |
| 2.36 | -24.1 |
| 2.66 | -18.5 |
| 2.96 | -13.9 |
| 3.46 | -8.6 |
| 3.96 | -5.5 |
| 4.96 | -2.6 |
| 5.96 | -1.4 |
| 7.96 | -0.5 |

C/N=N/CO and dimethyl ether (COC), N···O

| distance (Å) | energy (kJ/mol) |
| --- | --- |
| 2.73 | -7.5 |
| 2.93 | -14.6 |
| 3.13 | -16.2 |
| 3.33 | -15.3 |
| 3.53 | -13.4 |
| 3.83 | -10.4 |
| 4.13 | -7.9 |
| 4.63 | -4.9 |
| 5.13 | -3.1 |
| 6.13 | -1.4 |
| 7.13 | -0.8 |
| 9.13 | -0.3 |